**Calculated isomers (gas phase, 298.15 K)**

**C13H23NO6 (±4 kJ/mol)**

isomer,relative enthalpy (kJ/mol)
O=C(O)N(O)[C@@]1(OC2CCCC2)COC[C@@H](CCO)C1,172.0
COC(=O)[C@@H]1C[C@@](CCO)(C(=O)O)[C@H](C)CN1CCO,0.0

**C4H10O4 (±1.5 kJ/mol)**

isomer,relative enthalpy (kJ/mol)
COCC(O)(O)CO,53.2
OCCC(O)(O)CO,0.0

**C15H14N2O (±1.2 kJ/mol)**

isomer,relative enthalpy (kJ/mol)
CC(=O)Nc1cccc(/C=C\c2ccncc2)c1,12.9
CC(=O)Nc1cccc(/C=C/c2ccncc2)c1,0.0